## Computed deprotonation enthalpies of CC1CCC(=O)C(N)C1 (gas phase, 298.15 K, machine-learned potential, ±0.5 kcal/mol)

ion formed: atom | deprotonation enthalpy (kcal/mol)
- CC1CCC(=O)[C-](N)C1: C | 364.7
- CC1C[CH-]C(=O)C(N)C1: C | 366.4
- CC1CCC(=O)C([NH-])C1: N | 382.2